Tautomeric equilibria (calculated, gas phase, 298.15 K, ±1.9 kJ/mol):

tautomer A: tautomer B, ΔH (A to B) (kJ/mol), ΔG (A to B) (kJ/mol)
CN(C)c1ccccc1O: CN(C)C1=CC=CCC1=O, 77, 75